Proton affinities (computed, isolated molecules, 298.15 K, from a machine-learned potential, ±0.5 kcal/mol)

NC(C=O)C(=O)OCF

ion formed,atom,proton affinity (kcal/mol)
[NH3+]C(C=O)C(=O)OCF,N,212.4
NC(C=O)C(=[OH+])OCF,O,194.9

NC(C=O)C(=O)OCO

ion formed,atom,proton affinity (kcal/mol)
[NH3+]C(C=O)C(=O)OCO,N,214.7
NC(C=O)C(=[OH+])OCO,O,202.6

NC(C=O)C(=O)OCS

ion formed,atom,proton affinity (kcal/mol)
[NH3+]C(C=O)C(=O)OCS,N,215.2
NC(C=O)C(=O)OC[SH2+],S,189.3

NC(C=O)C(=O)OC[N+](=O)[O-]

ion formed,atom,proton affinity (kcal/mol)
[NH3+]C(C=O)C(=O)OC[N+](=O)[O-],N,210.6

NC(CO)C(=O)OCBr

ion formed,atom,proton affinity (kcal/mol)
[NH3+]C(CO)C(=O)OCBr,N,217.7

NC(CO)C(=O)OCF

ion formed,atom,proton affinity (kcal/mol)
[NH3+]C(CO)C(=O)OCF,N,217.6